Computed positions (Å) and forces (kcal/mol/Å, ±0.2), a distorted molecule. Atoms in the order of the SMILES, hydrogens last

C[S@@](=O)[C@H](C=O)/C=C\S

Energy above the relaxed shape: 100.2 kcal/mol

17
positions, forces
C 0.857 -0.204 -2.004 147.8 -24.5 115.6
S 0.693 -1.380 -0.479 -75.3 -61.4 -56.1
O 1.806 -1.602 0.403 60.0 19.8 25.2
C -0.621 -0.592 0.474 -4.7 102.8 -63.2
C -1.898 -0.919 -0.335 -106.6 39.3 -17.8
O -2.582 -0.176 -1.175 94.1 -73.6 82.8
C -0.420 1.051 0.551 -88.9 -241.7 -92.5
C 0.282 1.578 1.362 167.4 -59.3 169.6
S 1.411 0.774 2.600 -63.1 181.9 72.0
H -0.052 -0.026 -2.322 -102.5 18.4 -43.7
H 1.305 0.597 -1.358 -4.3 2.5 -37.7
H 1.615 -0.761 -2.607 -22.7 17.6 6.3
H -0.673 -0.941 1.478 2.4 -19.3 13.1
H -2.464 -1.846 0.110 25.9 28.3 -28.0
H -1.018 1.479 -0.079 -75.6 64.8 -79.6
H 0.261 2.516 1.492 7.5 160.6 24.0
H 1.706 -0.231 2.110 38.7 -156.0 -90.1

Bond to hydrogen, length, relaxed length, force on H away from its neighbour:
C1–H10 0.979 1.090 112.7
C1–H11 1.122 1.089 -21.6
C1–H12 1.117 1.086 -27.6
C4–H13 1.064 1.094 18.6
C5–H14 1.174 1.101 -45.5
C7–H15 0.968 1.081 127.1
C8–H16 0.947 1.082 162.2
S9–H17 1.156 1.344 183.6